Computed effects of one substituent (isolated molecules, 298.15 K, ±0.6 kcal/mol)

Bond dissociation enthalpy

| substituent | molecule | product | bond dissociation enthalpy (kcal/mol) |
| --- | --- | --- | --- |
| benzyl | CCC(=O)Nc1cccc(Cc2ccccc2)c1 | CCC(=O)[N]c1cccc(Cc2ccccc2)c1 + [H] | 95.6 |
| amino | CCC(=O)Nc1cccc(N)c1 | CCC(=O)[N]c1cccc(N)c1 + [H] | 96.0 |
| methylthio | CCC(=O)Nc1cccc(SC)c1 | CCC(=O)[N]c1cccc(SC)c1 + [H] | 96.0 |
| H | CCC(=O)Nc1ccccc1 | CCC(=O)[N]c1ccccc1 + [H] | 96.1 |
| ethynyl | C#Cc1cccc(NC(=O)CC)c1 | C#Cc1cccc([N]C(=O)CC)c1 + [H] | 96.8 |

| substituent | molecule | product | bond dissociation enthalpy (kcal/mol) |
| --- | --- | --- | --- |
| 2-furyl | FC(F)C(c1ccccc1)c1ccco1 | FC(F)[CH]c1ccco1 + [c]1ccccc1 | 87.9 |
| 4-cyanophenyl | N#Cc1ccc(C(c2ccccc2)C(F)F)cc1 | N#Cc1ccc([CH]C(F)F)cc1 + [c]1ccccc1 | 90.9 |
| cyclopropyl | FC(F)C(c1ccccc1)C1CC1 | FC(F)[CH]C1CC1 + [c]1ccccc1 | 99.6 |
| phenoxy | FC(F)C(Oc1ccccc1)c1ccccc1 | FC(F)[CH]Oc1ccccc1 + [c]1ccccc1 | 100.6 |
| H | FC(F)Cc1ccccc1 | [CH2]C(F)F + [c]1ccccc1 | 104.9 |

Hydrolysis of the C(=O)-N bond with O

| substituent | molecule | product | reaction enthalpy (kcal/mol) |
| --- | --- | --- | --- |
| methyl | CCN(C)C(=O)CC=O | CCNC + O=CCC(=O)O | 7.3 |
| dimethylamino | CN(C)CN(C)C(=O)CC=O | CNCN(C)C + O=CCC(=O)O | 7.3 |
| acetyl | CC(=O)CN(C)C(=O)CC=O | CNCC(C)=O + O=CCC(=O)O | 7.4 |
| isopropyl | CC(C)CN(C)C(=O)CC=O | CNCC(C)C + O=CCC(=O)O | 8.1 |
| benzyl | CN(CCc1ccccc1)C(=O)CC=O | CNCCc1ccccc1 + O=CCC(=O)O | 8.6 |